**Computed bond lengths and angles of C#CCCO/C=C\C(C)=O (gas phase, atoms numbered as in the SMILES, hydrogens last)**

bond	length (Å)
C1#C2	1.205
C2-C3	1.460
C3-C4	1.517
C4-O5	1.425
O5-C6	1.349
C6=C7	1.341
C7-C8	1.474
C8-C9	1.506
C8=O10	1.219

angle	value (degrees)
C1-C2-C3	178.0
C2-C3-C4	110.7
C3-C4-O5	107.0
C4-O5-C6	114.4
O5-C6-C7	124.6
C6-C7-C8	128.4
C7-C8-C9	120.0
C7-C8-O10	119.0
C9-C8-O10	121.0